**Isomers, computed (gas phase, 298.15 K)**

**C14H20N4OS (±1.3 kJ/mol)**

isomer,enthalpy above the lowest of these (kJ/mol)
CSc1ncc(C/N=C\[C@]23CCC[C@H]2COCC3)nn1,27.3
CSc1ncc(C/N=C/[C@]23CCC[C@H]2COCC3)nn1,0.0
CSc1ncc(C/N=C/[C@]23CCC[C@@H]2COCC3)nn1,29.1
CSc1ncc(C/N=C\[C@]23CCC[C@@H]2COCC3)nn1,36.6

**C14H20BrN5O3 (±4 kJ/mol)**

isomer,enthalpy above the lowest of these (kJ/mol)
CC[C@H](N)Cc1nnc(O[C@@](C#N)(COC)NC(C)=O)cc1Br,0.0
CO[C@H]1C[C@@H](N(C)C)OC[C@@H]1[C@H](O)c1cc(Br)c2[nH]nnc2n1,30.0

**C12H7F3O (±3 kJ/mol)**

isomer,enthalpy above the lowest of these (kJ/mol)
O=Cc1ccc2cccc(C(F)(F)F)c2c1,0.0
O=Cc1cccc2ccc(C(F)(F)F)cc12,1.8

**C15H24Cl2N3OP (±1.3 kJ/mol)**

isomer,enthalpy above the lowest of these (kJ/mol)
CC(C)(C)N1Cc2cc(Cl)cnc2[C@H]([P@@](CN)COCCl)C1,0.1
CC(C)(C)N1Cc2cc(Cl)cnc2[C@H]([P@](CN)COCCl)C1,0.0